**Reaction enthalpies from bond strengths, computed (gas phase, 298.15 K, bond dissociation enthalpies in kcal/mol, ±0.5 kcal/mol)**

CC(=O)OCC(C)(C)O + hydrogen fluoride, F -> CC(C)(O)CF + acetic acid, CC(=O)O: ΔH 3.2 kcal/mol
  broken: C-O in CC(=O)OCC(C)(C)O 90.7, F-H in hydrogen fluoride, F 136.3
  formed: C-F in CC(C)(O)CF 114.5, O-H in acetic acid, CC(=O)O 109.3

CC(=O)OCC(C)(C)[N+](=O)[O-] + water, O -> CC(C)(CO)[N+](=O)[O-] + acetic acid, CC(=O)O: ΔH 1.7 kcal/mol
  broken: C-O in CC(=O)OCC(C)(C)[N+](=O)[O-] 89.3, O-H in water, O 118.6
  formed: C-O in CC(C)(CO)[N+](=O)[O-] 96.9, O-H in acetic acid, CC(=O)O 109.3

CC(=O)OCC(C)(C)c1ccccc1 + hydrogen chloride, Cl -> CC(=O)OCC(C)(C)Cl + benzene, c1ccccc1: ΔH 4.5 kcal/mol
  broken: C-C in CC(=O)OCC(C)(C)c1ccccc1 98.9, Cl-H in hydrogen chloride, Cl 103.0
  formed: C-Cl in CC(=O)OCC(C)(C)Cl 84.8, C-H in benzene, c1ccccc1 112.6